Conformers, calculated (isolated molecules, atoms numbered as in the SMILES, hydrogens last, ±0.4 kJ/mol):

CC(C)[C@H]1COC(=O)[C@@H]1C(=O)O:

| conformer | shape | energy above the lowest (kJ/mol) |
| --- | --- | --- |
| 1 | C1-C2-C4-C5 -176°; C7-C9-C10-O11 -139°; C9-C10-O12-H24 -15°; hydrogen bond O12-H···O8 1.84 Å | 0.0 |
| 2 | C1-C2-C4-C5 -176°; C7-C9-C10-O11 -83°; C9-C10-O12-H24 -176° | 2.2 |
| 3 | C1-C2-C4-C5 163°; C7-C9-C10-O11 -141°; C9-C10-O12-H24 -14°; hydrogen bond O12-H···O8 1.83 Å | 5.6 |
| 4 | C1-C2-C4-C5 -65°; C7-C9-C10-O11 -81°; C9-C10-O12-H24 -176° | 8.4 |
| 5 | C1-C2-C4-C5 -64°; C7-C9-C10-O11 -89°; C9-C10-O12-H24 -176° | 9.1 |

CC(C)[C@H]1COC(=O)[C@@H]1C(F)F:

| conformer | shape | energy above the lowest (kJ/mol) |
| --- | --- | --- |
| 1 | C1-C2-C4-C5 -60°; C7-C9-C10-F11 177° | 0.0 |
| 2 | C1-C2-C4-C5 71°; C7-C9-C10-F11 178° | 0.9 |
| 3 | C1-C2-C4-C5 -177°; C7-C9-C10-F11 -66° | 3.0 |
| 4 | C1-C2-C4-C5 156°; C7-C9-C10-F11 162° | 5.1 |
| 5 | C1-C2-C4-C5 -60°; C7-C9-C10-F11 62° | 11.5 |

CC(C)[C@H]1COC(=O)[C@@H]1CCO:

| conformer | shape | energy above the lowest (kJ/mol) |
| --- | --- | --- |
| 1 | C1-C2-C4-C5 61°; C7-C9-C10-C11 75°; C9-C10-C11-O12 -82°; C10-C11-O12-H28 51°; hydrogen bond O12-H···O8 1.86 Å | 0.0 |
| 2 | C1-C2-C4-C5 -60°; C7-C9-C10-C11 65°; C9-C10-C11-O12 -78°; C10-C11-O12-H28 70°; hydrogen bond O12-H···O8 1.97 Å | 2.2 |
| 3 | C1-C2-C4-C5 61°; C7-C9-C10-C11 81°; C9-C10-C11-O12 65°; C10-C11-O12-H28 -169° | 2.5 |
| 4 | C1-C2-C4-C5 179°; C7-C9-C10-C11 64°; C9-C10-C11-O12 -77°; C10-C11-O12-H28 70°; hydrogen bond O12-H···O8 1.98 Å | 5.6 |
| 5 | C1-C2-C4-C5 158°; C7-C9-C10-C11 68°; C9-C10-C11-O12 -84°; C10-C11-O12-H28 56°; hydrogen bond O12-H···O8 1.86 Å | 6.0 |

CC(C)[C@H]1COC(=O)[C@H]1CN:

| conformer | shape | energy above the lowest (kJ/mol) |
| --- | --- | --- |
| 1 | C1-C2-C4-C5 53°; C7-C9-C10-N11 55°; C9-C10-N11-H25 171° | 0.0 |
| 2 | C1-C2-C4-C5 -51°; C7-C9-C10-N11 -71°; C9-C10-N11-H25 64° | 1.7 |
| 3 | C1-C2-C4-C5 -50°; C7-C9-C10-N11 -177°; C9-C10-N11-H25 67° | 4.5 |
| 4 | C1-C2-C4-C5 52°; C7-C9-C10-N11 52°; C9-C10-N11-H25 60° | 7.9 |
| 5 | C1-C2-C4-C5 -60°; C7-C9-C10-N11 -65°; C9-C10-N11-H25 -63° | 12.1 |

CC(C)[C@H]1COC(=O)[C@@H]1CO:

| conformer | shape | energy above the lowest (kJ/mol) |
| --- | --- | --- |
| 1 | C1-C2-C4-C5 61°; C7-C9-C10-O11 66°; C9-C10-O11-H25 -54°; hydrogen bond O11-H···O8 2.07 Å | 0.0 |
| 2 | C1-C2-C4-C5 60°; C7-C9-C10-O11 -55°; C9-C10-O11-H25 76° | 2.3 |
| 3 | C1-C2-C4-C5 -64°; C7-C9-C10-O11 64°; C9-C10-O11-H25 -55°; hydrogen bond O11-H···O8 2.10 Å | 3.9 |
| 4 | C1-C2-C4-C5 -64°; C7-C9-C10-O11 -55°; C9-C10-O11-H25 73° | 5.5 |
| 5 | C1-C2-C4-C5 -72°; C7-C9-C10-O11 65°; C9-C10-O11-H25 -55°; hydrogen bond O11-H···O8 2.06 Å | 6.0 |

CC(C)[C@H]1COC(=O)[C@H]1N:

| conformer | shape | energy above the lowest (kJ/mol) |
| --- | --- | --- |
| 1 | C1-C2-C4-C5 73°; C7-C9-N10-H22 53° | 0.0 |
| 2 | C1-C2-C4-C5 57°; C7-C9-N10-H22 -57° | 0.2 |
| 3 | C1-C2-C4-C5 169°; C7-C9-N10-H22 -151° | 6.1 |
| 4 | C1-C2-C4-C5 40°; C7-C9-N10-H22 -61° | 8.3 |
| 5 | C1-C2-C4-C5 74°; C7-C9-N10-H22 170° | 11.9 |